## Electron affinities of radicals, calculated (gas phase, 298.15 K, machine-learned potential, ±2 kJ/mol)

| radical | anion | electron affinity (kJ/mol) |
| --- | --- | --- |
| Cc1cc(C[O])ccn1 | Cc1cc(C[O-])ccn1 | 228 |
| CSc1cc([NH])ccn1 | CSc1cc([NH-])ccn1 | 232 |
| CCc1ccnc([S])c1 | CCc1ccnc([S-])c1 | 248 |
| COc1ccnc([S])c1 | COc1ccnc([S-])c1 | 252 |
| COc1cc([S])ccn1 | COc1cc([S-])ccn1 | 272 |
| COc1cc([O])ccn1 | COc1cc([O-])ccn1 | 288 |